Electron affinities of radicals (computed, isolated molecules, 298.15 K, machine-learned potential, ±2 kJ/mol)

radical: anion; electron affinity (kJ/mol)
CN(C)CN=C[CH]C=O: CN(C)CN=C[CH-]C=O; 243